# Calculated isomers (gas phase, 298.15 K)

## C12H12O2 (±0.2 kcal/mol)

isomer	relative enthalpy (kcal/mol)
C#C/C=C/[C@H](O)c1ccc(OC)cc1	0.0
C#C/C=C\[C@H](O)c1ccc(OC)cc1	0.2

## C6H7BrO (±0.18 kcal/mol)

isomer	relative enthalpy (kcal/mol)
C=C(Br)/C=C/C(C)=O	0.0
C=C(Br)/C=C\C(C)=O	6.8

## C12H9N7O2S (±0.9 kcal/mol)

isomer	relative enthalpy (kcal/mol)
O=C(Nc1nn[nH]n1)c1ccccc1C(=O)Nc1nccs1	0.0
O=C(Nc1ccns1)Nc1nnnn1C(=O)c1ccccc1	2.5
C#C[C@]1(C=O)CCc2ncnc(C(=O)Nc3nn[nH]n3)c2S1	55.8

## C12H14F3NO (±0.7 kcal/mol)

isomer	relative enthalpy (kcal/mol)
CC(C)c1cccc(C(=O)NCC(F)(F)F)c1	0.0
CC(C)c1cccc(NC(=O)CC(F)(F)F)c1	0.1
CC(C)[C@H](NC(=O)c1ccccc1)C(F)(F)F	0.3
CC(C)CC(=O)Nc1cccc(C(F)(F)F)c1	0.4
CC(C)CNC(=O)c1cccc(C(F)(F)F)c1	1.3
FC(F)(F)O[C@H]1CNCCc2ccccc2C1	18.1

## C6H9ClO (±0.18 kcal/mol)

isomer	relative enthalpy (kcal/mol)
C=C(C)[C@H]1O[C@H]1CCl	0.0
C=C(C)[C@H]1O[C@@H]1CCl	0.2

## C13H9FO (±0.2 kcal/mol)

isomer	relative enthalpy (kcal/mol)
C#CC(=O)/C(=C/C=C)c1ccc(F)cc1	0.0
C#CC(=O)/C(=C\C=C)c1ccc(F)cc1	4.3

## C7H7F3O3 (±0.2 kcal/mol)

isomer	relative enthalpy (kcal/mol)
COC(=O)/C=C/C=C/OC(F)(F)F	0.0
COC(=O)/C=C/C=C\OC(F)(F)F	0.3
COC(=O)/C=C\C=C/OC(F)(F)F	0.9
COC(=O)/C=C\C=C\OC(F)(F)F	1.1

## C14H17NO2S2 (±0.8 kcal/mol)

isomer	relative enthalpy (kcal/mol)
O=S(=O)(Nc1ccc2cscc2c1)C1CCCCC1	0.0
C=C[C@]12Cc3ccncc3[C@H](S(C)(=O)=O)[C@H]1CCS2	12.2
O=C(Nc1cccc(C/C=C\S)c1)[C@H]1COCSC1	12.5